## Geometry and vibrations, computed (isolated molecules, Å, at the energy minimum)

### O=C[C@H](Cc1ccco1)N=O, C7H7NO3

Vibrational wavenumbers, cm⁻¹: 30, 44, 75, 106, 124, 195, 243, 329, 355, 393, 559, 609, 618, 672, 746, 768, 806, 823, 862, 880, 900, 946, 977, 1020, 1036, 1096, 1126, 1179, 1213, 1223, 1246, 1279, 1316, 1376, 1406, 1424, 1467, 1554, 1578, 1652, 1783, 2962, 3057, 3072, 3124, 3260, 3270, 3294
Zero-point energy: 347.3 kJ/mol
Entropy at 298.15 K (vibrations below 60 cm^-1 counted as 60): 426.4 J/(mol K)
Rotational constants (GHz): 2.143, 0.657, 0.576

18
O=C[C@H](Cc1ccco1)N=O C7H7NO3
O 0.60 1.65 -3.13
C 0.28 2.14 -2.08
C 0.08 1.33 -0.81
C 0.06 -0.17 -1.04
C 0.06 -0.93 0.23
C -0.86 -1.72 0.85
C -0.26 -2.15 2.08
C 0.97 -1.58 2.11
O 1.18 -0.84 0.99
N -1.24 1.77 -0.23
O -1.18 2.87 0.25
H 0.12 3.22 -1.96
H 0.85 1.63 -0.10
H -0.83 -0.43 -1.62
H 0.93 -0.44 -1.65
H -1.84 -1.96 0.47
H -0.69 -2.78 2.83
H 1.77 -1.61 2.82

### O=[N+]([O-])c1c(Cl)ncnc1CNc1ccc(O)cc1, C11H9ClN4O3

Vibrational wavenumbers, cm⁻¹: 17, 33, 54, 68, 96, 115, 164, 178, 193, 197, 243, 286, 299, 355, 377, 388, 398, 421, 424, 446, 463, 491, 524, 557, 574, 608, 648, 684, 718, 724, 756, 776, 802, 812, 837, 853, 871, 928, 935, 960, 989, 1016, 1029, 1115, 1116, 1136, 1191, 1197, 1204, 1236, 1266, 1280, 1295, 1296, 1355, 1365, 1370, 1389, 1414, 1453, 1472, 1485, 1525, 1563, 1584, 1596, 1619, 1652, 1678, 3033, 3107, 3168, 3175, 3200, 3206, 3209, 3624, 3848
Zero-point energy: 524.7 kJ/mol
Entropy at 298.15 K (vibrations below 60 cm^-1 counted as 60): 540.0 J/(mol K)
Rotational constants (GHz): 0.604, 0.203, 0.191

28
O=[N+]([O-])c1c(Cl)ncnc1CNc1ccc(O)cc1 C11H9ClN4O3
O 0.93 -2.05 2.27
N 0.01 -2.46 1.59
O -1.07 -2.85 2.01
C 0.20 -2.50 0.14
C 1.18 -3.30 -0.43
Cl 2.21 -4.26 0.54
N 1.34 -3.37 -1.74
C 0.50 -2.64 -2.47
N -0.48 -1.85 -2.02
C -0.64 -1.78 -0.70
C -1.74 -0.89 -0.17
N -1.27 -0.05 0.90
C -0.59 1.13 0.61
C -0.35 2.05 1.64
C 0.35 3.22 1.41
C 0.85 3.49 0.14
O 1.55 4.66 -0.03
C 0.64 2.58 -0.89
C -0.08 1.41 -0.66
H 0.63 -2.69 -3.54
H -2.53 -1.53 0.21
H -2.14 -0.33 -1.02
H -1.91 0.02 1.67
H -0.72 1.84 2.63
H 0.53 3.92 2.21
H 1.85 4.71 -0.94
H 1.02 2.79 -1.88
H -0.24 0.73 -1.48

### O=C(O)c1cc(NO)no1, C4H4N2O4

Vibrational wavenumbers, cm⁻¹: 56, 83, 127, 154, 226, 332, 376, 412, 466, 529, 558, 645, 650, 704, 755, 781, 842, 897, 967, 992, 1018, 1075, 1112, 1199, 1292, 1388, 1398, 1431, 1526, 1540, 1658, 1809, 3303, 3519, 3773, 3824
Zero-point energy: 247.7 kJ/mol
Entropy at 298.15 K (vibrations below 60 cm^-1 counted as 60): 392.3 J/(mol K)
Rotational constants (GHz): 3.536, 0.763, 0.636

14
O=C(O)c1cc(NO)no1 C4H4N2O4
O -0.70 2.48 1.66
C -0.19 1.42 1.93
O 0.24 1.08 3.15
C 0.01 0.35 0.94
C -0.32 0.32 -0.38
C 0.13 -0.96 -0.78
N -0.05 -1.57 -2.02
O 0.26 -0.64 -3.06
N 0.69 -1.62 0.20
O 0.60 -0.79 1.31
H 0.06 1.84 3.72
H -0.80 1.09 -0.96
H 0.60 -2.34 -2.12
H -0.54 -0.66 -3.60

### O/N=C/OB(O)[C@]1(NO)CCCCCO1, C7H15BN2O5

Vibrational wavenumbers, cm⁻¹: 32, 52, 77, 97, 110, 125, 145, 172, 198, 240, 268, 284, 287, 295, 323, 356, 370, 378, 396, 423, 469, 508, 560, 575, 674, 698, 730, 764, 796, 845, 856, 888, 899, 928, 970, 998, 1006, 1012, 1029, 1035, 1066, 1083, 1102, 1131, 1168, 1184, 1228, 1245, 1260, 1282, 1302, 1312, 1322, 1340, 1372, 1386, 1391, 1401, 1403, 1407, 1427, 1457, 1477, 1489, 1496, 1498, 1507, 1524, 1692, 3016, 3019, 3028, 3030, 3038, 3067, 3076, 3080, 3084, 3091, 3181, 3491, 3657, 3838, 3856
Zero-point energy: 648.2 kJ/mol
Entropy at 298.15 K (vibrations below 60 cm^-1 counted as 60): 521.1 J/(mol K)
Rotational constants (GHz): 1.015, 0.343, 0.315

30
O/N=C/OB(O)[C@]1(NO)CCCCCO1 C7H15BN2O5
O -0.37 0.18 5.45
N -0.52 -0.16 4.10
C -0.17 0.82 3.37
O -0.21 0.79 2.03
B -0.66 -0.30 1.28
O -1.04 -1.47 1.82
C -0.70 -0.16 -0.31
N -2.09 -0.27 -0.75
O -2.92 0.40 0.22
C 0.06 -1.30 -1.00
C 1.57 -1.05 -1.13
C 1.94 -0.25 -2.37
C 1.47 1.20 -2.35
C 0.01 1.39 -2.02
O -0.22 1.13 -0.63
H -0.66 -0.61 5.90
H 0.18 1.76 3.78
H -1.02 -1.44 2.79
H -2.38 -1.24 -0.64
H -3.11 1.24 -0.21
H -0.36 -1.46 -2.00
H -0.13 -2.21 -0.43
H 1.94 -0.55 -0.23
H 2.07 -2.02 -1.18
H 3.02 -0.27 -2.50
H 1.51 -0.75 -3.24
H 2.05 1.77 -1.61
H 1.67 1.66 -3.33
H -0.64 0.76 -2.64
H -0.29 2.42 -2.18

### O=NOCCCc1ccccc1, C9H11NO2

Vibrational wavenumbers, cm⁻¹: 29, 34, 46, 91, 148, 191, 216, 342, 353, 393, 411, 472, 496, 572, 611, 629, 713, 761, 766, 811, 830, 863, 901, 932, 974, 990, 1006, 1018, 1046, 1055, 1064, 1108, 1124, 1172, 1190, 1199, 1235, 1257, 1320, 1335, 1359, 1374, 1388, 1416, 1480, 1488, 1495, 1498, 1534, 1632, 1654, 1696, 3034, 3051, 3070, 3083, 3102, 3131, 3164, 3172, 3186, 3195, 3207
Zero-point energy: 491.1 kJ/mol
Entropy at 298.15 K (vibrations below 60 cm^-1 counted as 60): 443.1 J/(mol K)
Rotational constants (GHz): 2.233, 0.447, 0.405

23
O=NOCCCc1ccccc1 C9H11NO2
O 1.97 -3.03 -3.14
N 0.98 -2.40 -3.08
O 1.07 -1.42 -2.07
C -0.18 -0.71 -1.98
C -1.08 -1.31 -0.93
C -0.45 -1.32 0.47
C -0.13 0.06 0.96
C 1.17 0.56 0.88
C 1.46 1.86 1.30
C 0.45 2.67 1.80
C -0.85 2.18 1.88
C -1.13 0.89 1.47
H 0.09 0.32 -1.74
H -0.65 -0.72 -2.97
H -2.01 -0.73 -0.91
H -1.34 -2.33 -1.22
H 0.46 -1.93 0.45
H -1.14 -1.81 1.16
H 1.96 -0.06 0.49
H 2.47 2.24 1.24
H 0.67 3.68 2.13
H -1.64 2.80 2.28
H -2.14 0.51 1.54